Conformers, computed (isolated molecules, atoms numbered as in the SMILES, hydrogens last, ±0.4 kJ/mol):

C=C[C@H](C[C@H](C=C)C(C)(C)C)N(C)C:

conformer  shape                                                                                     ΔE (kJ/mol)
1          C1-C2-C3-C4 3°; C2-C3-C4-C5 178°; C3-C4-C5-C6 -66°; C4-C5-C6-C7 113°; C4-C5-C8-C9 57°     0.0
2          C1-C2-C3-C4 3°; C2-C3-C4-C5 170°; C3-C4-C5-C6 -73°; C4-C5-C6-C7 -18°; C4-C5-C8-C9 55°     5.7
3          C1-C2-C3-C4 136°; C2-C3-C4-C5 169°; C3-C4-C5-C6 -67°; C4-C5-C6-C7 121°; C4-C5-C8-C9 -65°  8.3
4          C1-C2-C3-C4 -138°; C2-C3-C4-C5 77°; C3-C4-C5-C6 -79°; C4-C5-C6-C7 123°; C4-C5-C8-C9 57°   10.0

C=C[C@@H](C[C@H](C=C)C(C)(C)C)c1ccc(Cl)cc1:

conformer  shape                                                                                     ΔE (kJ/mol)
1          C1-C2-C3-C4 118°; C2-C3-C4-C5 -65°; C3-C4-C5-C6 -67°; C4-C5-C6-C7 118°; C4-C5-C8-C9 58°   0.0
2          C1-C2-C3-C4 116°; C2-C3-C4-C5 -65°; C3-C4-C5-C6 -69°; C4-C5-C6-C7 -21°; C4-C5-C8-C9 -65°  4.7
3          C1-C2-C3-C4 115°; C2-C3-C4-C5 -73°; C3-C4-C5-C6 -72°; C4-C5-C6-C7 -18°; C4-C5-C8-C9 174°  5.1
4          C1-C2-C3-C4 -5°; C2-C3-C4-C5 -176°; C3-C4-C5-C6 -118°; C4-C5-C6-C7 110°; C4-C5-C8-C9 63°  6.2
5          C1-C2-C3-C4 116°; C2-C3-C4-C5 -161°; C3-C4-C5-C6 -66°; C4-C5-C6-C7 123°; C4-C5-C8-C9 60°  8.9

C=C[C@H](C[C@H](C=C)C(C)(C)C)c1ccc(Cl)cc1:

conformer  shape                                                                                      ΔE (kJ/mol)
1          C1-C2-C3-C4 4°; C2-C3-C4-C5 175°; C3-C4-C5-C6 -69°; C4-C5-C6-C7 120°; C4-C5-C8-C9 56°      0.0
2          C1-C2-C3-C4 3°; C2-C3-C4-C5 177°; C3-C4-C5-C6 -66°; C4-C5-C6-C7 121°; C4-C5-C8-C9 179°     0.1
3          C1-C2-C3-C4 5°; C2-C3-C4-C5 173°; C3-C4-C5-C6 -70°; C4-C5-C6-C7 119°; C4-C5-C8-C9 176°     0.2
4          C1-C2-C3-C4 -115°; C2-C3-C4-C5 178°; C3-C4-C5-C6 -68°; C4-C5-C6-C7 -22°; C4-C5-C8-C9 -65°  6.0

C=C[C@@H](C[C@H](C=C)C(C)(C)C)c1ccc(N)cc1:

conformer  shape                                                                                        ΔE (kJ/mol)
1          C1-C2-C3-C4 117°; C2-C3-C4-C5 -70°; C3-C4-C5-C6 -73°; C4-C5-C6-C7 114°; C4-C5-C8-C9 -68°     0.0
2          C1-C2-C3-C4 124°; C2-C3-C4-C5 -62°; C3-C4-C5-C6 -63°; C4-C5-C6-C7 119°; C4-C5-C8-C9 -61°     1.1
3          C1-C2-C3-C4 115°; C2-C3-C4-C5 -70°; C3-C4-C5-C6 -70°; C4-C5-C6-C7 -19°; C4-C5-C8-C9 176°     4.4
4          C1-C2-C3-C4 -5°; C2-C3-C4-C5 -175°; C3-C4-C5-C6 -120°; C4-C5-C6-C7 110°; C4-C5-C8-C9 -58°    4.9
5          C1-C2-C3-C4 113°; C2-C3-C4-C5 -177°; C3-C4-C5-C6 -125°; C4-C5-C6-C7 113°; C4-C5-C8-C9 -173°  5.5